Calculated reaction enthalpies from bond strengths (isolated molecules, 298.15 K, bond dissociation enthalpies in kJ/mol, ±2 kJ/mol)

NC1CCCC1Cc1ccccc1 + N (ammonia) -> NCc1ccccc1 (aminomethylbenzene) + NC1CCCC1 (aminocyclopentane); broken C-C in NC1CCCC1Cc1ccccc1 317.3, N-H in N (ammonia) 448.6; formed C-N in NCc1ccccc1 (aminomethylbenzene) 305.6, C-H in NC1CCCC1 (aminocyclopentane) 407.0; ΔH 765.9 - 712.6 = 53.3 kJ/mol